**Calculated conformers (gas phase, atoms numbered as in the SMILES, hydrogens last, ±0.004 eV)**

N#CCCC(=O)O/N=C/N

conformer	shape	ΔE (eV)
1	C2-C3-C4-C5 -180°; C3-C4-C5-O6 0°; C4-C5-O7-N8 1°; C5-O7-N8-C9 -178°; N8-C9-N10-H16 14°	0.000
2	C2-C3-C4-C5 179°; C3-C4-C5-O6 1°; C4-C5-O7-N8 -177°; C5-O7-N8-C9 -166°; N8-C9-N10-H16 -152°	0.012
3	C2-C3-C4-C5 71°; C3-C4-C5-O6 31°; C4-C5-O7-N8 -171°; C5-O7-N8-C9 -135°; N8-C9-N10-H16 -14°	0.033
4	C2-C3-C4-C5 -74°; C3-C4-C5-O6 -6°; C4-C5-O7-N8 0°; C5-O7-N8-C9 -179°; N8-C9-N10-H16 -154°	0.050

N#CCCC(=O)O/N=C\N

conformer	shape	ΔE (eV)
1	C2-C3-C4-C5 -65°; C3-C4-C5-O6 -90°; C4-C5-O7-N8 178°; C5-O7-N8-C9 146°; N8-C9-N10-H16 -167°; hydrogen bond N10-H···N1 2.24 Å	0.000
2	C2-C3-C4-C5 -69°; C3-C4-C5-O6 -107°; C4-C5-O7-N8 179°; C5-O7-N8-C9 162°; N8-C9-N10-H16 -168°; hydrogen bond N10-H···N1 2.23 Å	0.003
3	C2-C3-C4-C5 -73°; C3-C4-C5-O6 -6°; C4-C5-O7-N8 1°; C5-O7-N8-C9 -177°; N8-C9-N10-H16 11°	0.026
4	C2-C3-C4-C5 -180°; C3-C4-C5-O6 -1°; C4-C5-O7-N8 -179°; C5-O7-N8-C9 -179°; N8-C9-N10-H16 14°	0.055
5	C2-C3-C4-C5 180°; C3-C4-C5-O6 -101°; C4-C5-O7-N8 2°; C5-O7-N8-C9 175°; N8-C9-N10-H16 -10°	0.057

N#CCCC(=O)O/N=C/Oc1ccccc1

conformer	shape	ΔE (eV)
1	C2-C3-C4-C5 180°; C3-C4-C5-O6 0°; C4-C5-O7-N8 0°; C5-O7-N8-C9 180°; N8-C9-O10-C11 0°	0.000
2	C2-C3-C4-C5 180°; C3-C4-C5-O6 0°; C4-C5-O7-N8 -1°; C5-O7-N8-C9 -179°; N8-C9-O10-C11 -1°	0.000
3	C2-C3-C4-C5 -180°; C3-C4-C5-O6 0°; C4-C5-O7-N8 -180°; C5-O7-N8-C9 180°; N8-C9-O10-C11 0°	0.035
4	C2-C3-C4-C5 179°; C3-C4-C5-O6 -2°; C4-C5-O7-N8 -179°; C5-O7-N8-C9 -172°; N8-C9-O10-C11 -1°	0.035
5	C2-C3-C4-C5 -178°; C3-C4-C5-O6 -103°; C4-C5-O7-N8 -4°; C5-O7-N8-C9 173°; N8-C9-O10-C11 -2°	0.042

N#CCCC(=O)O/N=C\Oc1ccccc1

conformer	shape	ΔE (eV)
1	C2-C3-C4-C5 -179°; C3-C4-C5-O6 6°; C4-C5-O7-N8 -176°; C5-O7-N8-C9 -172°; N8-C9-O10-C11 168°	0.000
2	C2-C3-C4-C5 72°; C3-C4-C5-O6 4°; C4-C5-O7-N8 -175°; C5-O7-N8-C9 -131°; N8-C9-O10-C11 35°	0.010
3	C2-C3-C4-C5 177°; C3-C4-C5-O6 9°; C4-C5-O7-N8 -178°; C5-O7-N8-C9 -125°; N8-C9-O10-C11 36°	0.026
4	C2-C3-C4-C5 180°; C3-C4-C5-O6 -1°; C4-C5-O7-N8 179°; C5-O7-N8-C9 179°; N8-C9-O10-C11 180°	0.030
5	C2-C3-C4-C5 180°; C3-C4-C5-O6 0°; C4-C5-O7-N8 1°; C5-O7-N8-C9 -179°; N8-C9-O10-C11 179°	0.034